**Computed electron affinities of radicals (isolated molecules, 298.15 K, machine-learned potential, ±0.6 kcal/mol)**

{"radical": "CN(CC1CO1)C(=O)[CH]c1ccc(N)cc1", "anion": "CN(CC1CO1)C(=O)[CH-]c1ccc(N)cc1", "electron_affinity_kcal_per_mol": 39.2}
{"radical": "CN(CC1CO1)C(=O)Cc1ccc([NH])cc1", "anion": "CN(CC1CO1)C(=O)Cc1ccc([NH-])cc1", "electron_affinity_kcal_per_mol": 45.3}
{"radical": "COC(C)[O]", "anion": "COC(C)[O-]", "electron_affinity_kcal_per_mol": 53.3}